Reaction thermochemistry, calculated (gas phase, 298.15 K, from a machine-learned potential, ±0.03 eV)

reaction	type	ΔH (eV)
CCC1CCN(C)CC1 + ClCl (chlorine) → CN1CCC(CCCl)CC1 + Cl (hydrogen chloride)	chlorination of a saturated carbon	-1.268
C#CCC(O)CCC → C#CC=CCCC + O (water)	loss of water	0.406
C#CCSCN(C)C + ClCl (chlorine) → C#CC(Cl)SCN(C)C + Cl (hydrogen chloride)	chlorination of a saturated carbon	-1.110